# Bond dissociation enthalpy by substituent (computed, gas phase, 298.15 K, machine-learned potential, ±2 kJ/mol)

substituent: molecule, product, bond dissociation enthalpy (kJ/mol)
mercapto: O=S(=O)(CCl)NCS, O=[S](=O)CCl + [NH]CS, 312.8
carbamoyl: NC(=O)CNS(=O)(=O)CCl, [NH]CC(N)=O + O=[S](=O)CCl, 315.0
cyano: N#CCNS(=O)(=O)CCl, N#CC[NH] + O=[S](=O)CCl, 318.7
carboxy: O=C(O)CNS(=O)(=O)CCl, [NH]CC(=O)O + O=[S](=O)CCl, 318.9
methylthio: CSCNS(=O)(=O)CCl, CSC[NH] + O=[S](=O)CCl, 319.5
trifluoromethyl: O=S(=O)(CCl)NCC(F)(F)F, O=[S](=O)CCl + [NH]CC(F)(F)F, 320.5
hydroxymethyl: O=S(=O)(CCl)NCCO, O=[S](=O)CCl + [NH]CCO, 320.8
chloro: O=S(=O)(CCl)NCCl, O=[S](=O)CCl + [NH]CCl, 322.0
H: CNS(=O)(=O)CCl, C[NH] + O=[S](=O)CCl, 322.3
fluoro: O=S(=O)(CCl)NCF, O=[S](=O)CCl + [NH]CF, 322.6
bromo: O=S(=O)(CCl)NCBr, O=[S](=O)CCl + [NH]CBr, 322.6
ethyl: CCCNS(=O)(=O)CCl, CCC[NH] + O=[S](=O)CCl, 323.0
tert-butyl: CC(C)(C)CNS(=O)(=O)CCl, CC(C)(C)C[NH] + O=[S](=O)CCl, 323.4
isopropyl: CC(C)CNS(=O)(=O)CCl, CC(C)C[NH] + O=[S](=O)CCl, 323.4
hydroxy: O=S(=O)(CCl)NCO, O=[S](=O)CCl + [NH]CO, 327.7
phenyl: O=S(=O)(CCl)NCc1ccccc1, O=[S](=O)CCl + [NH]Cc1ccccc1, 328.2
acetoxy: CC(=O)OCNS(=O)(=O)CCl, CC(=O)OC[NH] + O=[S](=O)CCl, 328.7
benzyl: O=S(=O)(CCl)NCCc1ccccc1, O=[S](=O)CCl + [NH]CCc1ccccc1, 328.8
methoxy: COCNS(=O)(=O)CCl, COC[NH] + O=[S](=O)CCl, 329.1
acetamido: CC(=O)NCNS(=O)(=O)CCl, CC(=O)NC[NH] + O=[S](=O)CCl, 334.1